**Calculated conformers (isolated molecules, atoms numbered as in the SMILES, hydrogens last, ±0.1 kcal/mol)**

**CC(C)[C@@H]1C[C@](N)(C(=O)N(c2nnsn2)C(F)F)[C@@H](C)[C@@H](CO)O1**

conformer,shape,relative energy (kcal/mol)
1,C1-C2-C4-C5 -69°; C5-C6-N7-H35 -56°; C5-C6-C8-O9 128°; C6-C8-N10-C11 19°; C8-N10-C11-N12 -88°; C2 on C4 equatorial; N7 on C6 axial; C8 on C6 equatorial; C20 on C19 equatorial; C22 on C21 axial; hydrogen bond O23-H···O24 2.20 Å,0.00
2,C1-C2-C4-C5 -54°; C5-C6-N7-H35 52°; C5-C6-C8-O9 -71°; C6-C8-N10-C11 40°; C8-N10-C11-N12 47°,1.16
3,C1-C2-C4-C5 176°; C5-C6-N7-H35 -50°; C5-C6-C8-O9 -66°; C6-C8-N10-C11 -60°; C8-N10-C11-N12 172°; C2 on C4 equatorial; N7 on C6 axial; C8 on C6 equatorial; C20 on C19 equatorial; C22 on C21 axial; hydrogen bond O23-H···O24 2.23 Å,1.85
4,C1-C2-C4-C5 178°; C5-C6-N7-H35 -29°; C5-C6-C8-O9 -63°; C6-C8-N10-C11 -31°; C8-N10-C11-N12 -45°; hydrogen bond N7-H···N12 2.30 Å,4.13
5,C1-C2-C4-C5 60°; C5-C6-N7-H35 -159°; C5-C6-C8-O9 153°; C6-C8-N10-C11 76°; C8-N10-C11-N12 13°; C2 on C4 equatorial; N7 on C6 axial; C8 on C6 equatorial; C20 on C19 equatorial; C22 on C21 axial; hydrogen bond N7-H···O23 1.98 Å,6.87

**CC(C)[C@@H]1C[C@](N)(C(=O)N(c2nnsn2)C(F)F)[C@@H](C)[C@H](CO)O1**

conformer,shape,relative energy (kcal/mol)
1,C1-C2-C4-C5 -65°; C5-C6-N7-H35 -176°; C5-C6-C8-O9 104°; C6-C8-N10-C11 -12°; C8-N10-C11-N12 81°; C2 on C4 equatorial; N7 on C6 axial; C8 on C6 equatorial; C20 on C19 equatorial; C22 on C21 equatorial,0.00
2,C1-C2-C4-C5 177°; C5-C6-N7-H35 172°; C5-C6-C8-O9 -91°; C6-C8-N10-C11 -5°; C8-N10-C11-N12 107°; C2 on C4 equatorial; N7 on C6 axial; C8 on C6 equatorial; C20 on C19 equatorial; C22 on C21 equatorial; hydrogen bond O23-H···O24 2.22 Å,0.16
3,C1-C2-C4-C5 179°; C5-C6-N7-H35 -176°; C5-C6-C8-O9 107°; C6-C8-N10-C11 -14°; C8-N10-C11-N12 -95°; C2 on C4 equatorial; N7 on C6 axial; C8 on C6 equatorial; C20 on C19 equatorial; C22 on C21 equatorial; hydrogen bond O23-H···O24 2.20 Å,1.46
4,C1-C2-C4-C5 -68°; C5-C6-N7-H35 -54°; C5-C6-C8-O9 123°; C6-C8-N10-C11 15°; C8-N10-C11-N12 91°; C2 on C4 equatorial; N7 on C6 axial; C8 on C6 equatorial; C20 on C19 equatorial; C22 on C21 equatorial,1.72
5,C1-C2-C4-C5 58°; C5-C6-N7-H35 -170°; C5-C6-C8-O9 127°; C6-C8-N10-C11 15°; C8-N10-C11-N12 -83°; C2 on C4 equatorial; N7 on C6 axial; C8 on C6 equatorial; C20 on C19 equatorial; C22 on C21 equatorial,2.13